# Enthalpies of isomers (computed, isolated molecules, 298.15 K)

## C7H5N5O (±1 kJ/mol)

| isomer | relative enthalpy (kJ/mol) |
| --- | --- |
| C(=N/c1ccccn1)/c1nnon1 | 18 |
| C(=N\c1ccccn1)/c1nnon1 | 0 |

## C14H13N (±3 kJ/mol)

| isomer | relative enthalpy (kJ/mol) |
| --- | --- |
| C=CCCC=C=Cc1ccc(C#N)cc1 | 173 |
| C=C(/C=C/c1ccc(C#N)cc1)C1CC1 | 136 |
| C=CC/C=C/C(=C)c1ccc(C#N)cc1 | 123 |
| C/C(=C/c1ccncc1)c1ccccc1 | 0 |
| C=C(C)C=C=CCc1ccc(C#N)cc1 | 157 |
| C=C(C)/C=C/C(=C)c1ccc(C#N)cc1 | 93 |
| C=C(/C=C/C1CC1)c1ccc(C#N)cc1 | 141 |
| C=C(C)CC=C=Cc1ccc(C#N)cc1 | 162 |

## C13H28N2O2 (±1.1 kJ/mol)

| isomer | relative enthalpy (kJ/mol) |
| --- | --- |
| CN[C@@H]1CNC[C@@](OC)(C(C)(C)C)[C@H]1CCO | 10 |
| CN[C@@H]1CNC[C@](OC)(C(C)(C)C)[C@H]1CCO | 0 |
| CN[C@@H]1CNC[C@](OC)(C(C)(C)C)[C@@H]1CCO | 9 |
| CN[C@@H]1CNC[C@@](OC)(C(C)(C)C)[C@@H]1CCO | 0 |

## C11H11BrO (±1 kJ/mol)

| isomer | relative enthalpy (kJ/mol) |
| --- | --- |
| C=CO[C@@H](/C=C\Br)c1ccccc1 | 0 |
| C=CO[C@@H](/C=C/Br)c1ccccc1 | 2 |

## C5H5BrN2O3 (±0.9 kJ/mol)

| isomer | relative enthalpy (kJ/mol) |
| --- | --- |
| NC(=O)[C@@H]1C(=O)NC(=O)[C@H]1Br | 0 |
| NC(=O)[C@@H]1C(=O)NC(=O)[C@@H]1Br | 10 |

## C6H8ClF3O (±0.9 kJ/mol)

| isomer | relative enthalpy (kJ/mol) |
| --- | --- |
| FC(F)(F)C[C@@H]1C[C@H](Cl)CO1 | 1 |
| FC(F)(F)C[C@@H]1C[C@@H](Cl)CO1 | 0 |

## C8H14F2O2Si (±1 kJ/mol)

| isomer | relative enthalpy (kJ/mol) |
| --- | --- |
| C[Si](C)(C)[C@@H](O)/C=C/C(=O)C(F)F | 0 |
| C[Si](C)(C)[C@@H](O)/C=C\C(=O)C(F)F | 7 |

## C10H15ClF3NO2 (±1.1 kJ/mol)

| isomer | relative enthalpy (kJ/mol) |
| --- | --- |
| FC(F)(F)O[C@@H]1OCN[C@]2(Cl)CCCCC[C@H]12 | 0 |
| FC(F)(F)O[C@@H]1OCN[C@@]2(Cl)CCCCC[C@@H]12 | 16 |
| FC(F)(F)O[C@@H]1OCN[C@]2(Cl)CCCCC[C@@H]12 | 4 |
| FC(F)(F)O[C@@H]1OCN[C@@]2(Cl)CCCCC[C@H]12 | 6 |